Electron affinities of radicals (computed, isolated molecules, 298.15 K, machine-learned potential, ±0.6 kcal/mol)

radical	anion	electron affinity (kcal/mol)
[C]#CCCc1cccc([N+](=O)[O-])c1	[C-]#CCCc1cccc([N+](=O)[O-])c1	77.4
CC(C)(C[NH])C1CNCC(CCN2CCCCCC2)C1	CC(C)(C[NH-])C1CNCC(CCN2CCCCCC2)C1	23.0
CC(C)(CN)C1C[N]CC(CCN2CCCCCC2)C1	CC(C)(CN)C1C[N-]CC(CCN2CCCCCC2)C1	18.8
COc1cscc1[O]	COc1cscc1[O-]	47.7